## Reaction enthalpies from bond strengths (computed, isolated molecules, 298.15 K, bond dissociation enthalpies in kcal/mol, ±0.7 kcal/mol)

COC(=O)c1cc(Br)cc(-c2ccccc2)c1 + C → CBr + COC(=O)c1cccc(-c2ccccc2)c1: ΔH 3.5 kcal/mol
  broken: Br-C in COC(=O)c1cc(Br)cc(-c2ccccc2)c1 81.9, C-H in C 104.7
  formed: Br-C in CBr 70.2, C-H in COC(=O)c1cccc(-c2ccccc2)c1 112.9

COC(=O)c1cc(C(=O)OC)cc([N+](=O)[O-])c1 + F → CF + COC(=O)c1cc(C(=O)O)cc([N+](=O)[O-])c1: ΔH 4.6 kcal/mol
  broken: C-O in COC(=O)c1cc(C(=O)OC)cc([N+](=O)[O-])c1 89.5, F-H in F 136.3
  formed: C-F in CF 110.3, O-H in COC(=O)c1cc(C(=O)O)cc([N+](=O)[O-])c1 110.9

COC(=O)c1cc(C=O)cc(N(C)C)c1 + CCl → C + COC(=O)c1cc(N(C)C)cc(C=O)c1Cl: ΔH 2.6 kcal/mol
  broken: H-C in COC(=O)c1cc(C=O)cc(N(C)C)c1 115.5, C-Cl in CCl 83.6
  formed: H-C in C 104.7, C-Cl in COC(=O)c1cc(N(C)C)cc(C=O)c1Cl 91.8